## Electron affinities of radicals (calculated, isolated molecules, 298.15 K, machine-learned potential, ±1.9 kJ/mol)

radical: anion; electron affinity (kJ/mol)
[NH]C(=O)C=CCOO: [NH-]C(=O)C=CCOO; 315.6
NC(=O)C=CCO[O]: NC(=O)C=CCO[O-]; 167.7
NCC=CCO[O]: NCC=CCO[O-]; 135.2
[NH]c1ccc(C=CCOO)cc1: [NH-]c1ccc(C=CCOO)cc1; 209.1
Nc1ccc(C=CCO[O])cc1: Nc1ccc(C=CCO[O-])cc1; 134.1
[O]OCC=CC=O: O=CC=CCO[O-]; 180.8